Calculated bond dissociation enthalpies (isolated molecules, 298.15 K, machine-learned potential, ±0.02 eV)

C=C(O)CCC(=O)O:

bond: radicals formed, bond dissociation enthalpy (eV)
C-C: [CH2]C(=C)O + [CH2]C(=O)O, 3.277
O-H: C=C([O])CCC(=O)O + [H], 3.687
C-H: C=C(O)[CH]CC(=O)O + [H], 3.920
C-H: C=C(O)C[CH]C(=O)O + [H], 4.079
C-C: [CH2]CC(=C)O + O=[C]O, 4.116
C-C: C=[C]O + [CH2]CC(=O)O, 4.481
C-O: C=C(O)CC[C]=O + [OH], 4.796
O-H: C=C(O)CCC([O])=O + [H], 4.819
C-O: C=[C]CCC(=O)O + [OH], 4.829
C-H: [CH]=C(O)CCC(=O)O + [H], 4.979

FC(F)(F)c1ncco1:

C-C: F[C](F)F + [c]1ncco1, 4.819
C-F: [F] + F[C](F)c1ncco1, 5.127
C-H: FC(F)(F)c1n[c]co1 + [H], 5.201
C-H: FC(F)(F)c1nc[c]o1 + [H], 5.294

O=S(=O)(CS)NCS:

C-S: O=[S](=O)NCS + [CH2]S, 2.983
C-S: [CH2]NS(=O)(=O)CS + [SH], 3.028
N-S: O=[S](=O)CS + [NH]CS, 3.258
C-S: [CH2]S(=O)(=O)NCS + [SH], 3.312
C-N: [NH]S(=O)(=O)CS + [CH2]S, 3.648
S-H: O=S(=O)(C[S])NCS + [H], 3.841
S-H: O=S(=O)(CS)NC[S] + [H], 3.845
C-H: O=S(=O)(CS)N[CH]S + [H], 4.024
C-H: O=S(=O)([CH]S)NCS + [H], 4.070
N-H: O=S(=O)(CS)[N]CS + [H], 4.423

CC(=O)OC1CCNC1:

C-O: CC([O])=O + [CH]1CCNC1, 3.839
C-H: CC(=O)OC1[CH]NCC1 + [H], 3.892
C-H: CC(=O)OC1C[CH]NC1 + [H], 3.960
N-H: CC(=O)OC1CC[N]C1 + [H], 3.983
C-C: [CH3] + O=[C]OC1CCNC1, 4.057
C-O: C[C]=O + [O]C1CCNC1, 4.242
C-H: [CH2]C(=O)OC1CCNC1 + [H], 4.256
C-H: CC(=O)O[C]1CCNC1 + [H], 4.283
C-H: CC(=O)OC1[CH]CNC1 + [H], 4.289